## Conformers, calculated (gas phase, atoms numbered as in the SMILES, hydrogens last, machine-learned potential, ±0.004 eV)

### CN(/C=C/c1ccncc1)CCCO

conformer: shape, ΔE (eV)
1: C1-N2-C3-C4 9°; C3-C4-C5-C6 -164°; C1-N2-C11-C12 68°; N2-C11-C12-C13 60°; C11-C12-C13-O14 56°, 0.000
2: C1-N2-C3-C4 6°; C3-C4-C5-C6 167°; C1-N2-C11-C12 71°; N2-C11-C12-C13 180°; C11-C12-C13-O14 63°, 0.023
3: C1-N2-C3-C4 -166°; C3-C4-C5-C6 7°; C1-N2-C11-C12 -117°; N2-C11-C12-C13 58°; C11-C12-C13-O14 57°, 0.031
4: C1-N2-C3-C4 9°; C3-C4-C5-C6 -14°; C1-N2-C11-C12 -159°; N2-C11-C12-C13 61°; C11-C12-C13-O14 -71°, 0.032
5: C1-N2-C3-C4 1°; C3-C4-C5-C6 -12°; C1-N2-C11-C12 91°; N2-C11-C12-C13 -58°; C11-C12-C13-O14 -55°, 0.034

### c1[nH]nc2c1CCCCC2

1: differs in other angles, 0.000
2: differs in other angles, 0.097

### C=C[C@@]1(NC(C)=O)CCC[C@@H]2CCC[C@@H]21

1: C1-C2-C3-N4 -109°; C2-C3-N4-C5 -61°; C3-N4-C5-C6 173°; C2 on C3 axial; N4 on C3 equatorial; C12 on C11 equatorial; C14 on C15 axial, 0.000
2: C1-C2-C3-N4 114°; C2-C3-N4-C5 59°; C3-N4-C5-C6 -177°; C2 on C3 axial; N4 on C3 equatorial; C12 on C11 equatorial; C14 on C15 axial, 0.034
3: C1-C2-C3-N4 7°; C2-C3-N4-C5 70°; C3-N4-C5-C6 179°; C2 on C3 axial; N4 on C3 equatorial; C12 on C11 equatorial; C14 on C15 axial, 0.070
4: C1-C2-C3-N4 109°; C2-C3-N4-C5 156°; C3-N4-C5-C6 177°; C2 on C3 axial; N4 on C3 equatorial; C12 on C11 equatorial; C14 on C15 axial, 0.075
5: C1-C2-C3-N4 -15°; C2-C3-N4-C5 -67°; C3-N4-C5-C6 -1°; C2 on C3 axial; N4 on C3 equatorial; C12 on C11 equatorial; C14 on C15 axial, 0.108

### C=C[C@@]1(NC(C)=O)CCC[C@@H]2CCC[C@H]21

1: C1-C2-C3-N4 28°; C2-C3-N4-C5 -180°; C3-N4-C5-C6 -172°; C2 on C3 axial; N4 on C3 equatorial; C12 on C11 equatorial; C14 on C15 equatorial, 0.000
2: C1-C2-C3-N4 12°; C2-C3-N4-C5 67°; C3-N4-C5-C6 -177°; C2 on C3 axial; N4 on C3 equatorial; C12 on C11 equatorial; C14 on C15 equatorial, 0.015
3: C1-C2-C3-N4 -101°; C2-C3-N4-C5 -46°; C3-N4-C5-C6 180°; C2 on C3 axial; N4 on C3 equatorial; C12 on C11 equatorial; C14 on C15 equatorial, 0.078
4: C1-C2-C3-N4 120°; C2-C3-N4-C5 60°; C3-N4-C5-C6 -175°; C2 on C3 axial; N4 on C3 equatorial; C12 on C11 equatorial; C14 on C15 equatorial, 0.089
5: C1-C2-C3-N4 -122°; C2-C3-N4-C5 62°; C3-N4-C5-C6 9°; C2 on C3 axial; N4 on C3 equatorial; C12 on C11 equatorial; C14 on C15 equatorial, 0.166

### C=C[C@@]1(NC(C)=O)CCC[C@H]2CCC[C@H]21

1: C1-C2-C3-N4 -122°; C2-C3-N4-C5 -58°; C3-N4-C5-C6 176°; C2 on C3 equatorial; N4 on C3 axial; C12 on C11 equatorial; C14 on C15 axial, 0.000
2: C1-C2-C3-N4 11°; C2-C3-N4-C5 67°; C3-N4-C5-C6 -175°; C2 on C3 equatorial; N4 on C3 axial; C12 on C11 equatorial; C14 on C15 axial, 0.001
3: C1-C2-C3-N4 -122°; C2-C3-N4-C5 64°; C3-N4-C5-C6 -175°; C2 on C3 equatorial; N4 on C3 axial; C12 on C11 equatorial; C14 on C15 axial, 0.010
4: C1-C2-C3-N4 87°; C2-C3-N4-C5 53°; C3-N4-C5-C6 -173°; C2 on C3 equatorial; N4 on C3 axial; C12 on C11 equatorial; C14 on C15 axial, 0.056
5: C1-C2-C3-N4 -133°; C2-C3-N4-C5 58°; C3-N4-C5-C6 -13°; C2 on C3 equatorial; N4 on C3 axial; C12 on C11 equatorial; C14 on C15 axial, 0.118

### C=C[C@@H](O)Oc1ccccc1

1: C1-C2-C3-O4 16°; C2-C3-O4-H16 56°; C2-C3-O5-C6 163°; C3-O5-C6-C7 12°, 0.000
2: C1-C2-C3-O4 -124°; C2-C3-O4-H16 52°; C2-C3-O5-C6 162°; C3-O5-C6-C7 15°, 0.004
3: C1-C2-C3-O4 110°; C2-C3-O4-H16 55°; C2-C3-O5-C6 162°; C3-O5-C6-C7 14°, 0.036
4: C1-C2-C3-O4 -119°; C2-C3-O4-H16 51°; C2-C3-O5-C6 91°; C3-O5-C6-C7 -20°, 0.085